Computed bond lengths and angles (gas phase, atoms numbered as in the SMILES, hydrogens last)

**C#CCNC(=S)Nc1ccc(C)cc1**

bond     length (Å)
C1#C2    1.204
C2-C3    1.461
C3-N4    1.451
N4-C5    1.345
C5=S6    1.666
C5-N7    1.365
N7-C8    1.414
C8:C9    1.395
C9:C10   1.389
C10:C11  1.395
C11-C12  1.502
C11:C13  1.393
C13:C14  1.390
C14:C8   1.392
C1-H15   1.062
C3-H16   1.091
C3-H17   1.090
N4-H18   1.007
N7-H19   1.006
C9-H20   1.081
C10-H21  1.082
C12-H22  1.088
C12-H23  1.090
C12-H24  1.089
C13-H25  1.082
C14-H26  1.082

angle        value (degrees)
C1-C2-C3     179.0
C2-C3-N4     109.3
C3-N4-C5     121.9
N4-C5-S6     123.1
N4-C5-N7     116.3
S6-C5-N7     120.6
C5-N7-C8     127.4
N7-C8-C9     121.2
N7-C8-C14    119.5
C9-C8-C14    119.3
C8-C9-C10    119.9
C9-C10-C11   121.4
C10-C11-C12  120.7
C10-C11-C13  118.0

**CN(C)/C=C/[C@@H](C=O)CCl**

bond     length (Å)
C1-N2    1.450
N2-C3    1.444
N2-C4    1.378
C4=C5    1.343
C5-C6    1.500
C6-C7    1.515
C7=O8    1.207
C6-C9    1.519
C9-Cl10  1.784
C1-H11   1.096
C1-H12   1.088
C1-H13   1.088
C3-H14   1.087
C3-H15   1.097
C3-H16   1.089
C4-H17   1.085
C5-H18   1.083
C6-H19   1.095
C7-H20   1.104
C9-H21   1.085
C9-H22   1.086

angle       value (degrees)
C1-N2-C3    114.6
C1-N2-C4    115.8
C3-N2-C4    116.8
N2-C4-C5    127.2
C4-C5-C6    122.1
C5-C6-C7    108.1
C5-C6-C9    113.6
C7-C6-C9    109.8
C6-C7-O8    124.4
C6-C9-Cl10  110.8

**CN(C)/C=C\[C@@H](C=O)CCl**

bond     length (Å)
C1-N2    1.449
N2-C3    1.447
N2-C4    1.370
C4=C5    1.351
C5-C6    1.509
C6-C7    1.515
C7=O8    1.206
C6-C9    1.517
C9-Cl10  1.786
C1-H11   1.089
C1-H12   1.087
C1-H13   1.096
C3-H14   1.088
C3-H15   1.096
C3-H16   1.087
C4-H17   1.084
C5-H18   1.083
C6-H19   1.086
C7-H20   1.107
C9-H21   1.088
C9-H22   1.085

angle       value (degrees)
C1-N2-C3    114.3
C1-N2-C4    116.5
C3-N2-C4    121.7
N2-C4-C5    132.6
C4-C5-C6    130.6
C5-C6-C7    107.8
C5-C6-C9    108.4
C7-C6-C9    110.3
C6-C7-O8    124.3
C6-C9-Cl10  111.2

**C=C(C)C[C@@H](N=O)c1ccco1**

bond     length (Å)
C1=C2    1.334
C2-C3    1.500
C2-C4    1.504
C4-C5    1.534
C5-N6    1.508
N6=O7    1.205
C5-C8    1.481
C8:C9    1.358
C9:C10   1.431
C10:C11  1.354
C11:O12  1.359
O12:C8   1.361
C1-H13   1.081
C1-H14   1.081
C3-H15   1.092
C3-H16   1.087
C3-H17   1.091
C4-H18   1.089
C4-H19   1.093
C5-H20   1.090
C9-H21   1.076
C10-H22  1.075
C11-H23  1.074

angle        value (degrees)
C1-C2-C3     122.3
C1-C2-C4     121.1
C3-C2-C4     116.6
C2-C4-C5     112.0
C4-C5-N6     106.1
C4-C5-C8     113.3
N6-C5-C8     108.5
C5-N6-O7     112.7
C5-C8-C9     132.4
C5-C8-O12    117.3
C9-C8-O12    110.3
C8-C9-C10    106.3
C9-C10-C11   105.9
C10-C11-O12  110.7

**COC(=O)[C@@]12CCC[C@@H]1C[C@H]2NC(=O)c1cc2cccnc2s1**

bond     length (Å)
C1-O2    1.435
O2-C3    1.336
C3=O4    1.213
C3-C5    1.497
C5-C6    1.523
C6-C7    1.532
C7-C8    1.533
C8-C9    1.528
C9-C10   1.544
C10-C11  1.541
C11-N12  1.433
N12-C13  1.356
C13=O14  1.220
C13-C15  1.488
C15:C16  1.360
C16:C17  1.429
C17:C18  1.399
C18:C19  1.381
C19:C20  1.402
C20:N21  1.330
N21:C22  1.331
C22:S23  1.737
C9-C5    1.576
S23:C15  1.740
C11-C5   1.569
C22:C17  1.410
C1-H24   1.087
C1-H25   1.086
C1-H26   1.084
C6-H27   1.090
C6-H28   1.090
C7-H29   1.091
C7-H30   1.088
C8-H31   1.090
C8-H32   1.092
C9-H33   1.087
C10-H34  1.088
C10-H35  1.089
C11-H36  1.087
N12-H37  1.008
C16-H38  1.079
C18-H39  1.081
C19-H40  1.080
C20-H41  1.082

angle      value (degrees)
C1-O2-C3   114.4
O2-C3-O4   122.8
O2-C3-C5   114.0
O4-C3-C5   123.2
C3-C5-C6   118.5
C3-C5-C9   113.1
C3-C5-C11  112.5
C6-C5-C9   106.7
C6-C5-C11  113.7
C9-C5-C11  88.1
C5-C6-C7   103.4
C6-C7-C8   103.5
C7-C8-C9   105.3
C8-C9-C10  117.1